# Enthalpies of homolysis, computed (isolated molecules, 298.15 K, machine-learned potential, ±0.5 kcal/mol)

## COCC1C=CCCC1

bond	radicals formed	enthalpy of homolysis (kcal/mol)
C-H	COCC1[C]=CCCC1 + [H]	109.3
C-H	COCC1C=[C]CCC1 + [H]	109.1
C-H	COCC1[CH]CCC=C1 + [H]	99.1
C-H	COCC1C=CC[CH]C1 + [H]	98.5
C-H	[CH2]OCC1C=CCCC1 + [H]	96.1
C-H	CO[CH]C1C=CCCC1 + [H]	95.5
C-O	C[O] + [CH2]C1C=CCCC1	86.6
C-H	COCC1C=C[CH]CC1 + [H]	83.8
C-O	[CH3] + [O]CC1C=CCCC1	83.7
C-H	COC[C]1C=CCCC1 + [H]	82.7
C-C	[CH2]OC + [CH]1C=CCCC1	70.7

## COCC1C=CCCC1B(O)O

bond	radicals formed	enthalpy of homolysis (kcal/mol)
B-O	COCC1C=CCCC1[B]O + [OH]	149.2
O-H	COCC1C=CCCC1B([O])O + [H]	114.3
C-H	COCC1[C]=CCCC1B(O)O + [H]	109.1
C-H	COCC1C=[C]CCC1B(O)O + [H]	109.0
C-B	COCC1[CH]CCC=C1 + O[B]O	101.8
C-H	COCC1C=CC[CH]C1B(O)O + [H]	99.3
C-H	[CH2]OCC1C=CCCC1B(O)O + [H]	97.3
C-H	CO[CH]C1C=CCCC1B(O)O + [H]	96.3
C-H	COCC1C=CCC[C]1B(O)O + [H]	89.3
C-O	C[O] + [CH2]C1C=CCCC1B(O)O	87.3
C-O	[CH3] + [O]CC1C=CCCC1B(O)O	84.7
C-H	COCC1C=C[CH]CC1B(O)O + [H]	84.5
C-H	COC[C]1C=CCCC1B(O)O + [H]	80.7
C-C	[CH2]OC + OB(O)C1[CH]C=CCC1	70.4

## COCC1C=CCCC1N

bond	radicals formed	enthalpy of homolysis (kcal/mol)
C-H	COCC1C=[C]CCC1N + [H]	109.5
C-H	COCC1[C]=CCCC1N + [H]	109.4
N-H	COCC1C=CCCC1[NH] + [H]	100.6
C-H	COCC1C=CC[CH]C1N + [H]	99.8
C-H	[CH2]OCC1C=CCCC1N + [H]	97.0
C-H	CO[CH]C1C=CCCC1N + [H]	95.4
C-H	COCC1C=CCC[C]1N + [H]	90.4
C-N	COCC1[CH]CCC=C1 + [NH2]	87.1
C-O	C[O] + [CH2]C1C=CCCC1N	86.6
C-H	COCC1C=C[CH]CC1N + [H]	84.4
C-H	COC[C]1C=CCCC1N + [H]	83.5
C-O	[CH3] + NC1CCC=CC1C[O]	83.4
C-C	[CH2]OC + NC1[CH]C=CCC1	71.7